Proton affinities, calculated (gas phase, 298.15 K, ±2 kJ/mol):

C=CCOC(=O)C(O)F

ion formed: atom, proton affinity (kJ/mol)
C=CCOC(=[OH+])C(O)F: O, 809
C=CC[OH+]C(=O)C(O)F: O, 737

CSCNC(=O)OCC(C)(C)C

CSCNC(=[OH+])OCC(C)(C)C: O, 894
C[SH+]CNC(=O)OCC(C)(C)C: S, 863
CSCNC(=O)[OH+]CC(C)(C)C: O, 769

CCC(C)(C)CSC

CCC(C)(C)C[SH+]C: S, 863

CN(CF)C(=O)CC#N

CN(CF)C(=[OH+])CC#N: O, 831
CN(CF)C(=O)CC#[NH+]: N, 794

CCN1CCN(OC)CC1

CC[NH+]1CCN(OC)CC1: N, 964
CCN1CC[NH+](OC)CC1: N, 931

O=C(C[N+](=O)[O-])OCC(F)(F)F

O=[N+]([O-])CC(=[OH+])OCC(F)(F)F: O, 773